Geometry and vibrations, computed (isolated molecules, Å, at the energy minimum):

C=C[C@H](CCl)C[C@H](C=C)Oc1ccccc1, C14H17ClO

33
C14H17ClO
C 0.779 0.398 -2.025
H -1.485 2.024 -1.376
H 3.675 1.769 -4.196
H 0.521 -2.206 2.458
O -0.276 -0.148 -1.354
C -1.384 2.220 -0.318
H -3.247 -2.313 1.803
C 1.763 1.194 -1.445
C -1.222 -1.153 0.534
H -0.720 1.546 1.553
C 1.868 0.599 -4.164
C 0.371 -0.516 3.684
H 3.564 2.295 -1.781
H -1.837 -3.335 2.134
C 0.831 0.106 -3.389
C 2.866 1.387 -3.592
C -1.402 -1.213 2.055
H 0.684 -0.175 0.469
H -2.192 -1.034 0.049
H -1.744 3.166 0.059
H 1.722 1.458 -0.400
C -0.826 1.328 0.497
C -0.084 -1.352 2.753
C 2.803 1.678 -2.237
H -0.216 0.334 4.006
H -1.896 -0.303 2.403
C -0.319 -0.018 0.061
Cl -2.773 -2.445 4.090
C -2.320 -2.388 2.366
H 1.330 -0.667 4.157
H 0.054 -0.512 -3.815
H 1.901 0.365 -5.219
H -0.787 -2.091 0.180

Frequencies (harmonic, cm-1): 26, 34, 47, 70, 78, 83, 96, 141, 165, 202, 213, 241, 284, 310, 315, 367, 412, 420, 467, 503, 518, 600, 615, 647, 679, 702, 705, 764, 775, 807, 832, 841, 856, 900, 933, 944, 954, 977, 993, 995, 1012, 1019, 1022, 1025, 1047, 1062, 1096, 1103, 1116, 1131, 1169, 1173, 1189, 1196, 1255, 1274, 1275, 1312, 1315, 1327, 1333, 1354, 1357, 1364, 1386, 1399, 1450, 1465, 1485, 1491, 1496, 1532, 1637, 1650, 1694, 1696, 3026, 3032, 3058, 3078, 3089, 3127, 3142, 3144, 3152, 3165, 3183, 3190, 3203, 3211, 3219, 3236, 3248
Zero-point energy: 172.9 kcal/mol
Entropy at 298.15 K (vibrations below 60 cm^-1 counted as 60): 545.2 J/(mol K)
Rotational constants (GHz): 1.188, 0.182, 0.178

C=C[C@H](CCl)C[C@@H](C=C)Oc1ccccc1, C14H17ClO

33
C14H17ClO
C -0.610 2.588 0.386
Cl -4.210 1.158 1.647
H 0.897 0.491 0.912
C -1.634 1.557 0.763
O -0.346 -0.887 0.033
H -0.293 3.267 1.173
C 0.679 -2.504 2.084
C 0.785 -1.783 -3.280
H -3.223 3.014 0.619
H 2.378 -0.808 0.103
C -2.853 2.276 1.325
H 2.804 -1.901 -4.016
H 0.290 -2.975 1.192
H -0.351 2.019 -1.625
C -0.028 -1.508 -2.192
C -1.067 0.547 1.762
C 2.728 -1.328 -1.949
C 1.923 -1.055 -0.844
C 0.121 -0.225 1.202
H -1.937 1.019 -0.137
H 1.072 -3.140 2.863
H 0.335 -2.066 -4.221
H 0.676 3.444 -1.049
H -1.105 -1.569 -2.264
C 2.171 -1.689 -3.167
H 3.802 -1.262 -1.844
C 0.540 -1.138 -0.972
H 1.064 -0.721 3.119
C -0.068 2.693 -0.827
H -2.624 2.768 2.269
C 0.671 -1.181 2.219
H -1.842 -0.164 2.047
H -0.744 1.064 2.670

Frequencies (harmonic, cm-1): 18, 26, 47, 71, 78, 86, 107, 140, 169, 179, 226, 259, 284, 313, 341, 376, 411, 419, 446, 496, 516, 594, 617, 640, 671, 677, 703, 764, 780, 795, 833, 858, 880, 901, 939, 950, 951, 973, 977, 996, 1012, 1015, 1019, 1021, 1046, 1052, 1080, 1102, 1120, 1148, 1159, 1170, 1193, 1207, 1261, 1276, 1287, 1299, 1316, 1324, 1329, 1353, 1355, 1363, 1395, 1400, 1450, 1463, 1481, 1490, 1491, 1532, 1636, 1650, 1689, 1695, 3023, 3030, 3071, 3080, 3102, 3125, 3142, 3145, 3148, 3160, 3183, 3189, 3201, 3210, 3219, 3236, 3249
Zero-point energy: 172.8 kcal/mol
Entropy at 298.15 K (vibrations below 60 cm^-1 counted as 60): 543.0 J/(mol K)
Rotational constants (GHz): 0.728, 0.260, 0.237

C=C[C@H](CCl)C[C@H](C=C)c1ccc(Cl)cc1, C14H16Cl2

32
C14H16Cl2
C -0.758 -0.162 -2.554
C 1.358 -1.172 0.540
C -0.364 1.782 0.013
C 0.502 -2.292 1.117
C -0.856 2.765 0.861
H 4.756 -1.066 1.316
H -0.382 -0.907 -3.249
H 3.142 -2.372 0.045
H -1.075 -1.411 -0.896
C -0.521 -0.489 -1.101
C -1.369 0.920 -3.033
H -2.774 -0.551 0.403
H 0.558 1.966 -0.523
C 3.710 -0.795 1.302
C -2.045 2.538 1.543
C 0.970 -0.798 -0.893
H 1.173 -0.310 1.190
Cl 0.542 -3.776 0.112
C -2.741 1.349 1.387
H 1.570 0.063 -1.196
C -2.230 0.377 0.533
C 2.819 -1.504 0.610
C -1.040 0.573 -0.164
H -0.330 3.698 0.994
H -1.489 1.057 -4.098
H -0.542 -1.997 1.185
H -1.765 1.688 -2.383
H 0.857 -2.580 2.102
H 3.413 0.076 1.872
H 1.244 -1.617 -1.560
Cl -2.667 3.760 2.601
H -3.664 1.189 1.924

Frequencies (harmonic, cm-1): 27, 32, 44, 66, 71, 90, 102, 149, 157, 181, 236, 255, 282, 320, 347, 352, 380, 393, 416, 479, 512, 562, 591, 633, 642, 685, 711, 716, 743, 788, 843, 846, 854, 910, 943, 943, 956, 960, 978, 984, 1016, 1025, 1028, 1035, 1067, 1097, 1105, 1121, 1123, 1155, 1194, 1199, 1231, 1238, 1272, 1302, 1305, 1318, 1320, 1328, 1338, 1358, 1380, 1395, 1441, 1452, 1466, 1491, 1494, 1532, 1620, 1646, 1687, 1692, 3014, 3025, 3044, 3087, 3093, 3138, 3140, 3153, 3153, 3154, 3171, 3184, 3210, 3212, 3235, 3241
Zero-point energy: 164.3 kcal/mol
Entropy at 298.15 K (vibrations below 60 cm^-1 counted as 60): 549.6 J/(mol K)
Rotational constants (GHz): 0.601, 0.219, 0.200

C=C[C@H](CCl)C[C@@H](C=C)c1ccc(Cl)cc1, C14H16Cl2

32
C14H16Cl2
C 0.914 -2.206 2.223
H -1.041 1.971 -1.236
C 1.636 1.804 -0.859
C -2.758 1.755 1.688
C 0.742 0.798 -1.526
C 0.852 0.988 -3.033
H 2.978 0.462 0.054
H 1.373 2.848 -1.004
H 1.886 0.919 -3.357
H -1.534 -1.755 -0.729
C -0.702 0.948 -1.047
C -2.325 0.829 0.835
C -0.884 0.645 0.446
C -0.427 -3.146 0.448
H -0.286 1.357 1.019
H -1.346 0.292 -1.636
H 3.308 2.259 0.340
C 2.698 1.493 -0.117
H 1.601 -2.347 3.045
C -0.853 -1.869 0.105
H 0.832 -0.076 2.418
H 1.102 -0.205 -1.285
H -2.068 2.437 2.169
H 0.440 1.946 -3.344
H -3.806 1.854 1.929
C 0.476 -0.935 1.865
C 0.456 -3.302 1.508
C -0.410 -0.747 0.806
H -3.035 0.153 0.369
Cl 0.995 -4.891 1.941
H -0.771 -4.011 -0.099
Cl -0.043 -0.272 -3.935

Frequencies (harmonic, cm-1): 20, 27, 36, 66, 71, 80, 100, 134, 149, 202, 210, 256, 279, 311, 336, 353, 381, 391, 414, 440, 481, 534, 548, 636, 647, 670, 705, 740, 778, 796, 840, 842, 854, 896, 936, 947, 951, 963, 976, 981, 1016, 1022, 1034, 1053, 1070, 1109, 1120, 1123, 1133, 1163, 1185, 1199, 1224, 1249, 1276, 1282, 1305, 1319, 1322, 1326, 1346, 1348, 1375, 1390, 1440, 1461, 1463, 1490, 1495, 1530, 1620, 1644, 1689, 1690, 3028, 3046, 3053, 3080, 3087, 3127, 3137, 3143, 3146, 3148, 3178, 3179, 3210, 3211, 3235, 3235
Zero-point energy: 164.0 kcal/mol
Entropy at 298.15 K (vibrations below 60 cm^-1 counted as 60): 553.8 J/(mol K)
Rotational constants (GHz): 0.486, 0.245, 0.212